Bond strengths, calculated (isolated molecules, 298.15 K, ±2 kJ/mol)

CON(C)C(=O)O

bond,radicals formed,bond dissociation enthalpy (kJ/mol)
C-O,[CH3] (methyl radical) + CN([O])C(=O)O,220.0
N-O,C[O] (methoxy radical) + C[N]C(=O)O,242.7
C-N,CO[N]C(=O)O + [CH3] (methyl radical),304.4
C-N,C[N]OC + O=[C]O,315.9
C-O,CON(C)[C]=O + [OH] (hydroxyl radical),447.7
C-H,[CH2]ON(C)C(=O)O + [H] (hydrogen atom),412.5
C-H,[CH2]N(OC)C(=O)O + [H] (hydrogen atom),400.2
O-H,CON(C)C([O])=O + [H] (hydrogen atom),456.2

NC(C(=O)OC[N+](=O)[O-])C(F)(F)F

bond,radicals formed,bond dissociation enthalpy (kJ/mol)
C-N,[NH2] (amino radical) + O=C([CH]C(F)(F)F)OC[N+](=O)[O-],358.0
C-C,N[CH]C(F)(F)F + O=[C]OC[N+](=O)[O-],352.4
C-O,NC([C]=O)C(F)(F)F + [O]C[N+](=O)[O-],410.4
C-O,NC(C([O])=O)C(F)(F)F + [CH2][N+](=O)[O-],368.5
C-C,N[CH]C(=O)OC[N+](=O)[O-] + F[C](F)F,310.7
C-F,NC([C](F)F)C(=O)OC[N+](=O)[O-] + [F] (fluorine atom),530.0
N-H,[NH]C(C(=O)OC[N+](=O)[O-])C(F)(F)F + [H] (hydrogen atom),439.4
C-H,N[C](C(=O)OC[N+](=O)[O-])C(F)(F)F + [H] (hydrogen atom),336.1
C-H,NC(C(=O)O[CH][N+](=O)[O-])C(F)(F)F + [H] (hydrogen atom),415.3
C-N,[CH2]OC(=O)C(N)C(F)(F)F + O=[N+][O-],241.5

NCCC(N)C(N)=O

bond,radicals formed,bond dissociation enthalpy (kJ/mol)
C-N,[NH2] (amino radical) + [CH2]CC(N)C(N)=O,361.9
C-C,[CH2]N + [CH2]C(N)C(N)=O,352.8
C-C,[CH2]CN + N[CH]C(N)=O,313.7
C-N,NCC[CH]C(N)=O + [NH2] (amino radical),350.0
C-C,N[CH]CCN + N[C]=O,350.3
C-N,NCCC(N)[C]=O + [NH2] (amino radical),422.0
N-H,[NH]CCC(N)C(N)=O + [H] (hydrogen atom),415.7
C-H,N[CH]CC(N)C(N)=O + [H] (hydrogen atom),378.4
C-H,NC[CH]C(N)C(N)=O + [H] (hydrogen atom),416.3
C-H,NCC[C](N)C(N)=O + [H] (hydrogen atom),346.3
N-H,[NH]C(CCN)C(N)=O + [H] (hydrogen atom),419.0
N-H,[NH]C(=O)C(N)CCN + [H] (hydrogen atom),484.5

Nc1cc2cccc(S)c2[nH]1

bond,radicals formed,bond dissociation enthalpy (kJ/mol)
C-N,[NH2] (amino radical) + Sc1cccc2c[c][nH]c12,460.1
C-S,Nc1cc2ccc[c]c2[nH]1 + [SH] (sulfanyl radical),377.6
N-H,[NH]c1cc2cccc(S)c2[nH]1 + [H] (hydrogen atom),335.8
C-H,Nc1[c]c2cccc(S)c2[nH]1 + [H] (hydrogen atom),503.1
C-H,Nc1cc2[c]ccc(S)c2[nH]1 + [H] (hydrogen atom),473.0
C-H,Nc1cc2c[c]cc(S)c2[nH]1 + [H] (hydrogen atom),472.2
C-H,Nc1cc2cc[c]c(S)c2[nH]1 + [H] (hydrogen atom),476.8
S-H,Nc1cc2cccc([S])c2[nH]1 + [H] (hydrogen atom),318.1
N-H,NC1=Cc2cccc(S)c2[N]1 + [H] (hydrogen atom),343.4

O=CCC(=O)C[N+](=O)[O-]

bond,radicals formed,bond dissociation enthalpy (kJ/mol)
C-C,[CH]=O (formyl radical) + [CH2]C(=O)C[N+](=O)[O-],315.6
C-C,[CH2]C=O + O=[C]C[N+](=O)[O-],322.3
C-C,O=[C]CC=O + [CH2][N+](=O)[O-],337.7
C-H,O=[C]CC(=O)C[N+](=O)[O-] + [H] (hydrogen atom),377.4
C-H,O=C[CH]C(=O)C[N+](=O)[O-] + [H] (hydrogen atom),380.7
C-H,O=CCC(=O)[CH][N+](=O)[O-] + [H] (hydrogen atom),396.3
C-N,[CH2]C(=O)CC=O + O=[N+][O-],213.7

CC(=O)c1cccc(C(=O)CC=O)c1

bond,radicals formed,bond dissociation enthalpy (kJ/mol)
C-C,[CH3] (methyl radical) + O=[C]c1cccc(C(=O)CC=O)c1,360.7
C-C,C[C]=O (acetyl radical) + O=CCC(=O)c1c[c]ccc1,410.3
C-C,CC(=O)c1c[c]ccc1 + O=[C]CC=O,414.1
C-C,CC(=O)c1cccc([C]=O)c1 + [CH2]C=O,318.7
C-C,[CH2]C(=O)c1cccc(C(C)=O)c1 + [CH]=O (formyl radical),320.1
C-H,[CH2]C(=O)c1cccc(C(=O)CC=O)c1 + [H] (hydrogen atom),405.1
C-H,CC(=O)c1[c]ccc(C(=O)CC=O)c1 + [H] (hydrogen atom),471.4
C-H,CC(=O)c1c[c]cc(C(=O)CC=O)c1 + [H] (hydrogen atom),472.5
C-H,CC(=O)c1cc[c]c(C(=O)CC=O)c1 + [H] (hydrogen atom),471.7
C-H,CC(=O)c1cccc(C(=O)[CH]C=O)c1 + [H] (hydrogen atom),378.1
C-H,CC(=O)c1cccc(C(=O)C[C]=O)c1 + [H] (hydrogen atom),376.5
C-H,CC(=O)c1[c]c(C(=O)CC=O)ccc1 + [H] (hydrogen atom),466.4

C=CCC1OC1C#N

bond,radicals formed,bond dissociation enthalpy (kJ/mol)
C-C,[CH]=C (vinyl radical) + [CH2]C1OC1C#N,412.6
C-C,[CH2]C=C (allyl radical) + N#CC1[CH]O1,348.1
C-C,C=CCC1[CH]O1 + [C]#N,509.2
C-H,[CH]=CCC1OC1C#N + [H] (hydrogen atom),466.0
C-H,C=[C]CC1OC1C#N + [H] (hydrogen atom),454.1
C-H,C=C[CH]C1OC1C#N + [H] (hydrogen atom),357.9
C-H,C=CC[C]1OC1C#N + [H] (hydrogen atom),432.0
C-H,C=CCC1O[C]1C#N + [H] (hydrogen atom),419.3

COc1coc(OC)n1

bond,radicals formed,bond dissociation enthalpy (kJ/mol)
C-O,[CH3] (methyl radical) + COc1nc([O])co1,230.7
C-O,C[O] (methoxy radical) + COc1n[c]co1,449.7
C-O,COc1co[c]n1 + C[O] (methoxy radical),473.1
C-O,COc1coc([O])n1 + [CH3] (methyl radical),199.1
C-H,[CH2]Oc1coc(OC)n1 + [H] (hydrogen atom),411.4
C-H,COc1[c]oc(OC)n1 + [H] (hydrogen atom),492.4
C-H,[CH2]Oc1nc(OC)co1 + [H] (hydrogen atom),418.3